# Conformers of OB(O)COc1ccccc1, computed (gas phase, atoms numbered as in the SMILES, hydrogens last, from a machine-learned potential, ±0.4 kJ/mol)

conformer: shape, energy above the lowest (kJ/mol)
1: H12-O1-B2-O3 0°; O1-B2-O3-H13 180°; O1-B2-C4-O5 -180°; B2-C4-O5-C6 -180°; C4-O5-C6-C7 179°, 0.0
2: H12-O1-B2-O3 -180°; O1-B2-O3-H13 -180°; O1-B2-C4-O5 -180°; B2-C4-O5-C6 179°; C4-O5-C6-C7 180°, 11.5
3: H12-O1-B2-O3 180°; O1-B2-O3-H13 -180°; O1-B2-C4-O5 170°; B2-C4-O5-C6 -77°; C4-O5-C6-C7 3°, 18.5